Effects of one substituent, calculated (gas phase, 298.15 K, machine-learned potential, ±0.4 kcal/mol):

Bond dissociation enthalpy:

substituent: molecule; product; bond dissociation enthalpy (kcal/mol)
- bromo: CC(C)C(F)CBr; CC(C)[C](F)CBr + [H]; 94.0
- phenyl: CC(C)C(F)Cc1ccccc1; CC(C)[C](F)Cc1ccccc1 + [H]; 98.4
- allyl: C=CCCC(F)C(C)C; C=CCC[C](F)C(C)C + [H]; 98.3
- aminomethyl: CC(C)C(F)CCN; CC(C)[C](F)CCN + [H]; 98.6
- benzyl: CC(C)C(F)CCc1ccccc1; CC(C)[C](F)CCc1ccccc1 + [H]; 99.2

substituent: molecule; product; bond dissociation enthalpy (kcal/mol)
- acetoxy: CC(=O)OCNC(=O)CN=[N+]=[N-]; CC(=O)OCNC(=O)[CH]N=[N+]=[N-] + [H]; 85.6
- vinyl: C=CCNC(=O)CN=[N+]=[N-]; C=CCNC(=O)[CH]N=[N+]=[N-] + [H]; 86.4
- H: CNC(=O)CN=[N+]=[N-]; CNC(=O)[CH]N=[N+]=[N-] + [H]; 86.5
- methyl: CCNC(=O)CN=[N+]=[N-]; CCNC(=O)[CH]N=[N+]=[N-] + [H]; 86.4
- benzyl: [N-]=[N+]=NCC(=O)NCCc1ccccc1; [N-]=[N+]=N[CH]C(=O)NCCc1ccccc1 + [H]; 86.7

Proton affinity:

substituent: molecule; product; proton affinity (kcal/mol)
- H: CC(=S)OCCCl; CC(=[SH+])OCCCl; 202.3
- tert-butyl: CC(C)(C)CC(=S)OCCCl; CC(C)(C)CC(=[SH+])OCCCl; 206.4
- cyano: N#CCC(=S)OCCCl; N#CCC(=[SH+])OCCCl; 193.3
- trifluoromethyl: FC(F)(F)CC(=S)OCCCl; FC(F)(F)CC(=[SH+])OCCCl; 195.3
- allyl: C=CCCC(=S)OCCCl; C=CCCC(=[SH+])OCCCl; 204.1